Conformers (computed, isolated molecules, atoms numbered as in the SMILES, hydrogens last, from a machine-learned potential, ±0.1 kcal/mol):

**C#CCNC(=O)c1cccc([N+](=O)[O-])c1**

conformer	shape	ΔE (kcal/mol)
1	C2-C3-N4-C5 -177°; C3-N4-C5-O6 2°; N4-C5-C7-C8 162°; C10-C11-N12-O13 -179°	0.00
2	C2-C3-N4-C5 -140°; C3-N4-C5-O6 -3°; N4-C5-C7-C8 -160°; C10-C11-N12-O13 -180°	0.31
3	C2-C3-N4-C5 116°; C3-N4-C5-O6 6°; N4-C5-C7-C8 160°; C10-C11-N12-O13 1°	0.35
4	C2-C3-N4-C5 -178°; C3-N4-C5-O6 4°; N4-C5-C7-C8 -23°; C10-C11-N12-O13 -2°	0.75
5	C2-C3-N4-C5 130°; C3-N4-C5-O6 6°; N4-C5-C7-C8 -24°; C10-C11-N12-O13 -2°	1.17

**O=C(n1cnc(Oc2cccc(F)n2)c1)[C@]12OCC[C@@H]1CCS2**

conformer	shape	ΔE (kcal/mol)
1	O1-C2-N3-C4 178°; N5-C6-O7-C8 70°; C6-O7-C8-C9 -166°; O1-C2-C16-O17 126°	0.00
2	O1-C2-N3-C4 4°; N5-C6-O7-C8 -73°; C6-O7-C8-C9 167°; O1-C2-C16-O17 125°	0.12
3	O1-C2-N3-C4 5°; N5-C6-O7-C8 -69°; C6-O7-C8-C9 164°; O1-C2-C16-O17 125°	0.12
4	O1-C2-N3-C4 2°; N5-C6-O7-C8 -115°; C6-O7-C8-C9 176°; O1-C2-C16-O17 126°	0.95
5	O1-C2-N3-C4 7°; N5-C6-O7-C8 65°; C6-O7-C8-C9 9°; O1-C2-C16-O17 124°	1.24

**C/C(=C\c1ccc(C(F)(F)F)cc1)C(F)(F)F**

conformer	shape	ΔE (kcal/mol)
1	C2-C3-C4-C5 141°; C6-C7-C8-F9 -100°; C1-C2-C14-F15 -62°	0.00
2	C2-C3-C4-C5 41°; C6-C7-C8-F9 -10°; C1-C2-C14-F15 -57°	0.01
3	C2-C3-C4-C5 -91°; C6-C7-C8-F9 -30°; C1-C2-C14-F15 -59°	1.36

**OCC/C=C/c1cccc(B(O)O)c1**

conformer	shape	ΔE (kcal/mol)
1	H15-O1-C2-C3 -53°; O1-C2-C3-C4 63°; C2-C3-C4-C5 -106°; C4-C5-C6-C7 12°; C9-C10-B11-O12 -177°	0.00
2	H15-O1-C2-C3 -49°; O1-C2-C3-C4 64°; C2-C3-C4-C5 -108°; C4-C5-C6-C7 -7°; C9-C10-B11-O12 2°	1.89
3	H15-O1-C2-C3 177°; O1-C2-C3-C4 177°; C2-C3-C4-C5 116°; C4-C5-C6-C7 -175°; C9-C10-B11-O12 0°	3.41
4	H15-O1-C2-C3 -177°; O1-C2-C3-C4 -176°; C2-C3-C4-C5 -115°; C4-C5-C6-C7 -165°; C9-C10-B11-O12 -1°	3.42
5	H15-O1-C2-C3 -63°; O1-C2-C3-C4 -175°; C2-C3-C4-C5 -112°; C4-C5-C6-C7 15°; C9-C10-B11-O12 180°	3.46

**OCC/C=C\c1cccc(B(O)O)c1**

conformer	shape	ΔE (kcal/mol)
1	H15-O1-C2-C3 63°; O1-C2-C3-C4 143°; C2-C3-C4-C5 -93°; C4-C5-C6-C7 -147°; C9-C10-B11-O12 -10°; hydrogen bond O13-H···O1 2.06 Å	0.00
2	H15-O1-C2-C3 -176°; O1-C2-C3-C4 62°; C2-C3-C4-C5 112°; C4-C5-C6-C7 138°; C9-C10-B11-O12 3°	2.23
3	H15-O1-C2-C3 177°; O1-C2-C3-C4 -62°; C2-C3-C4-C5 -112°; C4-C5-C6-C7 44°; C9-C10-B11-O12 -1°	2.66

**CO[C@H]1COC(=O)[C@H]1c1ccc(C)cc1**

conformer	shape	ΔE (kcal/mol)
1	C1-O2-C3-C4 153°; C6-C8-C9-C10 -144°	0.00
2	C1-O2-C3-C4 83°; C6-C8-C9-C10 39°	0.75
3	C1-O2-C3-C4 172°; C6-C8-C9-C10 65°	1.47
4	C1-O2-C3-C4 -61°; C6-C8-C9-C10 150°	2.00
5	C1-O2-C3-C4 72°; C6-C8-C9-C10 18°	2.10